Enthalpies of homolysis of CN(C)c1nc2ccc(F)cc2[nH]1 (computed, gas phase, 298.15 K, machine-learned potential, ±0.6 kcal/mol):

bond  radicals formed                                     enthalpy of homolysis (kcal/mol)
C-F   CN(C)c1nc2cc[c]cc2[nH]1 + fluorine atom ([F])       126.3
C-H   CN(C)c1nc2ccc(F)[c]c2[nH]1 + hydrogen atom ([H])    115.7
C-H   CN(C)c1nc2c[c]c(F)cc2[nH]1 + hydrogen atom ([H])    115.3
C-H   CN(C)c1nc2[c]cc(F)cc2[nH]1 + hydrogen atom ([H])    114.7
C-N   C[N]C + Fc1ccc2n[c][nH]c2c1                         104.2
C-H   [CH2]N(C)c1nc2ccc(F)cc2[nH]1 + hydrogen atom ([H])  93.2
N-H   CN(C)C1=Nc2ccc(F)cc2[N]1 + hydrogen atom ([H])      81.9
C-N   methyl radical ([CH3]) + C[N]c1nc2ccc(F)cc2[nH]1    67.7